## Geometry and vibrations (calculated, isolated molecules, Å, at the energy minimum)

### CC[C@H]1OCC[C@H]2[C@H]3CCC[C@@H]3CC[C@H]21, C14H24O

39
C14H24O
C 4.6056 -0.8572 0.2560
C 3.1580 -1.0978 0.6582
C 2.2157 -0.0783 0.0503
O 2.2386 -0.2727 -1.3581
C 1.5536 0.7642 -2.0347
C 0.0858 0.8101 -1.6494
C -0.0566 0.9498 -0.1334
C -1.4913 0.8851 0.3770
C -2.5507 1.7911 -0.2439
C -3.8916 1.1641 0.2086
C -3.5473 -0.2615 0.7089
C -2.1143 -0.5017 0.2422
C -1.2946 -1.5386 0.9835
C 0.1525 -1.5203 0.4884
C 0.7829 -0.1271 0.5857
H 4.9386 0.1305 0.5774
H 4.7128 -0.9126 -0.8251
H 5.2677 -1.5962 0.7048
H 2.8460 -2.0936 0.3414
H 3.0534 -1.0566 1.7453
H 2.6094 0.9300 0.2592
H 2.0299 1.7263 -1.8008
H 1.6802 0.5697 -3.0981
H -0.3885 1.6531 -2.1556
H -0.3998 -0.0997 -2.0054
H 0.3682 1.9242 0.1387
H -1.4559 1.1003 1.4546
H -2.4731 1.7572 -1.3317
H -2.4498 2.8332 0.0583
H -4.6044 1.1346 -0.6139
H -4.3499 1.7515 1.0028
H -4.2446 -1.0138 0.3423
H -3.5763 -0.2964 1.8003
H -2.1358 -0.7645 -0.8224
H -1.3187 -1.3060 2.0540
H -1.7195 -2.5377 0.8653
H 0.7449 -2.2270 1.0706
H 0.1904 -1.8630 -0.5484
H 0.8285 0.1474 1.6470

Frequencies (harmonic, cm-1): 60, 78, 95, 122, 136, 161, 202, 228, 246, 268, 280, 330, 344, 363, 383, 451, 466, 528, 545, 585, 620, 670, 726, 767, 780, 781, 826, 850, 884, 894, 913, 920, 932, 967, 975, 984, 1015, 1029, 1038, 1044, 1059, 1072, 1089, 1104, 1115, 1127, 1141, 1156, 1170, 1174, 1201, 1216, 1226, 1245, 1251, 1264, 1283, 1290, 1296, 1307, 1312, 1322, 1326, 1330, 1335, 1342, 1350, 1356, 1374, 1375, 1397, 1404, 1406, 1412, 1420, 1421, 1424, 1482, 1484, 1491, 1495, 1501, 1504, 1506, 1508, 1516, 1521, 2932, 2967, 2972, 2987, 2998, 3001, 3009, 3036, 3036, 3038, 3039, 3042, 3048, 3063, 3064, 3083, 3085, 3089, 3092, 3095, 3102, 3111, 3113, 3131
Zero-point energy: 226.9 kcal/mol
Entropy at 298.15 K (vibrations below 60 cm^-1 counted as 60): 484.5 J/(mol K)
Rotational constants (GHz): 1.343, 0.364, 0.316

### CC[C@H]1OCC[C@H]2[C@@H]1CC[C@H]1CCC[C@H]12, C14H24O

39
C14H24O
C -1.2973 -3.6538 2.3822
C -0.3212 -2.7090 1.6973
C -0.9355 -2.0345 0.4748
O -2.1630 -1.3727 0.7819
C -2.0001 -0.1991 1.5605
C -1.1276 0.8324 0.8637
C 0.2302 0.2050 0.5481
C 0.0150 -1.0837 -0.2560
C -0.5261 -0.7961 -1.6706
C -0.1160 0.5705 -2.2275
C 1.2468 1.0087 -1.7143
C 1.6462 2.4182 -2.2047
C 2.1116 3.1747 -0.9567
C 1.2266 2.5904 0.1395
C 1.2675 1.0916 -0.1630
H -1.6449 -4.4191 1.6875
H -0.8340 -4.1536 3.2316
H -2.1724 -3.1124 2.7369
H 0.5602 -3.2580 1.3575
H 0.0385 -1.9654 2.4102
H -1.2377 -2.8242 -0.2193
H -3.0063 0.1823 1.7236
H -1.5724 -0.4457 2.5402
H -1.0107 1.6990 1.5178
H -1.6347 1.1703 -0.0407
H 0.6634 -0.0688 1.5158
H 0.9852 -1.5836 -0.3446
H -0.1705 -1.5857 -2.3359
H -1.6144 -0.8706 -1.6520
H -0.8483 1.3300 -1.9438
H -0.1146 0.5479 -3.3192
H 1.9860 0.2738 -2.0428
H 0.7662 2.9150 -2.6208
H 2.4002 2.3901 -2.9901
H 3.1578 2.9445 -0.7425
H 2.0241 4.2556 -1.0585
H 0.2096 2.9747 0.0263
H 1.5622 2.8291 1.1493
H 2.2505 0.7323 0.1585

Frequencies (harmonic, cm-1): 51, 75, 89, 142, 163, 204, 215, 236, 243, 271, 277, 328, 340, 369, 396, 462, 506, 530, 541, 584, 619, 659, 741, 754, 775, 798, 852, 858, 864, 892, 910, 913, 934, 956, 971, 990, 1005, 1024, 1029, 1040, 1045, 1062, 1078, 1094, 1106, 1134, 1138, 1148, 1167, 1176, 1195, 1216, 1222, 1239, 1252, 1266, 1285, 1298, 1304, 1306, 1314, 1323, 1331, 1338, 1340, 1343, 1352, 1361, 1364, 1378, 1387, 1394, 1398, 1409, 1413, 1416, 1424, 1486, 1489, 1493, 1494, 1496, 1503, 1512, 1512, 1515, 1519, 2990, 2996, 3010, 3015, 3026, 3027, 3031, 3033, 3034, 3037, 3039, 3039, 3040, 3046, 3066, 3079, 3085, 3089, 3094, 3095, 3103, 3104, 3112, 3126
Zero-point energy: 227.2 kcal/mol
Entropy at 298.15 K (vibrations below 60 cm^-1 counted as 60): 479.3 J/(mol K)
Rotational constants (GHz): 1.344, 0.362, 0.342

### CC[C@H]1OCC[C@H]2CC[C@]21F, C9H15FO

26
C9H15FO
C 1.3746 0.9077 2.8763
C 1.0009 1.2180 1.4348
C 0.6950 -0.0271 0.6309
O -0.4305 -0.6696 1.2069
C -0.7555 -1.8712 0.5260
C -1.3124 -1.5604 -0.8501
C -0.2985 -0.7784 -1.6842
C -0.9295 0.3926 -2.4785
C -0.5983 1.3165 -1.2791
C 0.4323 0.2742 -0.8299
F 1.6638 0.5712 -1.4205
H 2.2488 0.2572 2.9175
H 0.5561 0.4039 3.3857
H 1.6099 1.8197 3.4224
H 0.1251 1.8694 1.4039
H 1.8150 1.7441 0.9337
H 1.5549 -0.7128 0.6675
H 0.1366 -2.5060 0.4534
H -1.4915 -2.3813 1.1440
H -1.5999 -2.4784 -1.3650
H -2.2195 -0.9677 -0.7136
H 0.3750 -1.4437 -2.2234
H -0.3436 0.6527 -3.3562
H -1.9761 0.2856 -2.7556
H -1.4212 1.3718 -0.5678
H -0.2116 2.3121 -1.4790

Frequencies (harmonic, cm-1): 85, 104, 158, 163, 206, 264, 285, 305, 337, 375, 441, 451, 468, 526, 588, 709, 732, 780, 823, 861, 904, 915, 934, 961, 971, 986, 1026, 1041, 1076, 1098, 1130, 1145, 1150, 1182, 1190, 1205, 1237, 1246, 1266, 1275, 1287, 1313, 1333, 1341, 1348, 1372, 1385, 1410, 1416, 1427, 1469, 1487, 1488, 1500, 1505, 1508, 1517, 2964, 2990, 3039, 3041, 3044, 3074, 3076, 3081, 3089, 3095, 3108, 3114, 3133, 3134, 3148
Zero-point energy: 144.1 kcal/mol
Entropy at 298.15 K (vibrations below 60 cm^-1 counted as 60): 412.1 J/(mol K)
Rotational constants (GHz): 1.634, 0.988, 0.741

### CC[C@H]1OCC[C@@H]2CC[C@]21F, C9H15FO

26
C9H15FO
C -2.4629 -1.9771 0.7660
C -0.9869 -1.6275 0.6470
C -0.7292 -0.5753 -0.4094
O -1.4558 0.6002 -0.0275
C -1.0410 1.7861 -0.7086
C 0.3561 2.2750 -0.2453
C 1.0611 1.0426 0.2802
C 2.5463 0.6131 0.2139
C 2.0211 -0.8347 -0.0435
C 0.7274 -0.1811 -0.5497
F 0.9529 0.1271 -1.9080
H -3.0444 -1.0966 1.0284
H -2.8432 -2.3628 -0.1802
H -2.6233 -2.7377 1.5283
H -0.6091 -1.2619 1.6050
H -0.4069 -2.5160 0.3875
H -1.0952 -0.9217 -1.3834
H -1.0317 1.5990 -1.7844
H -1.8083 2.5244 -0.4917
H 0.8881 2.7068 -1.0924
H 0.2657 3.0402 0.5244
H 0.6983 0.8240 1.2865
H 3.1587 0.7792 1.0961
H 3.0477 1.0078 -0.6662
H 2.5494 -1.4572 -0.7604
H 1.8653 -1.3759 0.8874

Frequencies (harmonic, cm-1): 84, 118, 152, 197, 216, 243, 269, 295, 332, 385, 404, 470, 513, 530, 626, 700, 741, 786, 803, 852, 892, 905, 922, 939, 959, 988, 1028, 1054, 1078, 1089, 1124, 1131, 1145, 1170, 1191, 1212, 1232, 1242, 1264, 1279, 1283, 1303, 1324, 1331, 1350, 1361, 1392, 1406, 1414, 1422, 1476, 1483, 1495, 1503, 1504, 1513, 1517, 3001, 3032, 3041, 3043, 3059, 3060, 3076, 3082, 3085, 3106, 3115, 3126, 3137, 3141, 3154
Zero-point energy: 144.2 kcal/mol
Entropy at 298.15 K (vibrations below 60 cm^-1 counted as 60): 410.5 J/(mol K)
Rotational constants (GHz): 1.633, 0.983, 0.776

### CC[C@H]1OCC[C@H]2CCCCC[C@H]21, C12H22O

35
C12H22O
C 0.6442 2.8271 -1.5974
C 1.7430 2.0438 -0.8934
C 1.4857 0.5488 -0.8519
O 2.5700 -0.0297 -0.1406
C 2.5703 -1.4392 -0.2711
C 1.3039 -2.0352 0.3085
C 0.0550 -1.4161 -0.3171
C -1.1977 -2.0111 0.3358
C -2.4840 -1.1911 0.2233
C -2.6250 -0.1418 1.3269
C -1.6739 1.0491 1.2516
C -0.1918 0.7018 1.1081
C 0.1318 0.1184 -0.2727
H -0.2906 2.7988 -1.0378
H 0.4488 2.4237 -2.5921
H 0.9282 3.8717 -1.7128
H 2.6952 2.1911 -1.4040
H 1.8821 2.4121 0.1233
H 1.5172 0.1703 -1.8876
H 2.6642 -1.7056 -1.3326
H 3.4558 -1.7961 0.2511
H 1.2973 -3.1181 0.1608
H 1.2960 -1.8565 1.3867
H 0.0461 -1.6899 -1.3793
H -1.3528 -3.0033 -0.0935
H -0.9975 -2.1770 1.3991
H -2.5584 -0.7235 -0.7626
H -3.3344 -1.8710 0.3013
H -3.6488 0.2388 1.3298
H -2.4838 -0.6478 2.2869
H -1.9594 1.6814 0.4049
H -1.8169 1.6565 2.1482
H 0.3898 1.6089 1.2730
H 0.1094 0.0096 1.8985
H -0.6189 0.5009 -0.9712

Frequencies (harmonic, cm-1): 71, 102, 118, 161, 191, 204, 248, 267, 284, 308, 339, 362, 376, 416, 458, 467, 496, 546, 579, 658, 757, 782, 817, 830, 855, 877, 892, 916, 946, 957, 973, 993, 1000, 1036, 1054, 1062, 1079, 1098, 1104, 1125, 1143, 1150, 1181, 1194, 1213, 1229, 1245, 1251, 1277, 1280, 1298, 1310, 1319, 1326, 1339, 1347, 1370, 1377, 1379, 1387, 1395, 1400, 1404, 1408, 1417, 1418, 1428, 1480, 1487, 1490, 1492, 1500, 1504, 1508, 1510, 1512, 1520, 2926, 2975, 2991, 3011, 3013, 3014, 3020, 3026, 3027, 3036, 3039, 3055, 3058, 3061, 3067, 3071, 3074, 3085, 3092, 3102, 3112, 3119
Zero-point energy: 204.8 kcal/mol
Entropy at 298.15 K (vibrations below 60 cm^-1 counted as 60): 450.5 J/(mol K)
Rotational constants (GHz): 1.029, 0.695, 0.482

### CC[C@H]1OCC[C@H]2CCCCC[C@@H]21, C12H22O

35
C12H22O
C 3.4954 0.2733 -1.8919
C 2.0224 0.5469 -1.6246
C 1.5352 -0.0850 -0.3316
O 2.2869 0.5417 0.6970
C 1.9910 0.0207 1.9761
C 0.5511 0.3066 2.3349
C -0.3937 -0.3056 1.3056
C -1.8306 0.0759 1.6630
C -2.9516 -0.3625 0.7205
C -2.9486 0.3892 -0.6113
C -2.0290 -0.2096 -1.6787
C -0.7354 -0.8124 -1.1387
C 0.0208 0.0654 -0.1292
H 4.1107 0.6719 -1.0888
H 3.8140 0.7280 -2.8288
H 3.6826 -0.7991 -1.9598
H 1.4219 0.1864 -2.4595
H 1.8482 1.6224 -1.5452
H 1.7770 -1.1619 -0.3312
H 2.1808 -1.0614 1.9888
H 2.6831 0.4975 2.6677
H 0.3228 -0.0851 3.3293
H 0.4090 1.3902 2.3668
H -0.2995 -1.3973 1.3828
H -1.8791 1.1668 1.7524
H -2.0325 -0.3185 2.6629
H -3.8983 -0.1713 1.2291
H -2.9117 -1.4420 0.5501
H -3.9617 0.4327 -1.0139
H -2.6598 1.4246 -0.4137
H -1.7887 0.5628 -2.4131
H -2.5672 -0.9907 -2.2204
H -0.9544 -1.7692 -0.6587
H -0.0953 -1.0548 -1.9880
H -0.2158 1.1235 -0.2999

Frequencies (harmonic, cm-1): 66, 78, 101, 139, 163, 206, 235, 273, 293, 298, 340, 373, 389, 410, 441, 472, 502, 513, 551, 610, 753, 766, 788, 851, 865, 880, 901, 924, 960, 971, 979, 1004, 1016, 1040, 1060, 1072, 1088, 1101, 1115, 1137, 1148, 1153, 1159, 1180, 1214, 1219, 1242, 1250, 1269, 1283, 1295, 1309, 1314, 1329, 1332, 1349, 1370, 1378, 1383, 1390, 1395, 1396, 1400, 1407, 1410, 1413, 1420, 1477, 1483, 1488, 1494, 1494, 1503, 1508, 1510, 1516, 1519, 2926, 2973, 2977, 2998, 3004, 3023, 3023, 3025, 3029, 3036, 3039, 3044, 3050, 3060, 3069, 3074, 3075, 3081, 3096, 3100, 3110, 3136
Zero-point energy: 204.5 kcal/mol
Entropy at 298.15 K (vibrations below 60 cm^-1 counted as 60): 458.3 J/(mol K)
Rotational constants (GHz): 1.190, 0.596, 0.425